**Calculated enthalpies of homolysis (isolated molecules, 298.15 K, some bonds left out, machine-learned potential, ±0.6 kcal/mol)**

CCOC1Cc2nc(C)nnc2C1NC

| bond | radicals formed | enthalpy of homolysis (kcal/mol) |
| --- | --- | --- |
| C-C | CCOC1Cc2n[c]nnc2C1NC + [CH3] (methyl radical) | 103.9 |
| C-H | [CH2]COC1Cc2nc(C)nnc2C1NC + [H] (hydrogen atom) | 102.7 |
| C-H | C[CH]OC1Cc2nc(C)nnc2C1NC + [H] (hydrogen atom) | 95.1 |
| C-H | CCO[C]1Cc2nc(C)nnc2C1NC + [H] (hydrogen atom) | 94.9 |
| N-H | CCOC1Cc2nc(C)nnc2C1[N]C + [H] (hydrogen atom) | 94.5 |
| C-H | [CH2]NC1c2nnc(C)nc2CC1OCC + [H] (hydrogen atom) | 93.0 |
| C-H | [CH2]c1nnc2c(n1)CC(OCC)C2NC + [H] (hydrogen atom) | 92.6 |
| C-H | CCOC1[CH]c2nc(C)nnc2C1NC + [H] (hydrogen atom) | 91.2 |
| C-C | [CH3] (methyl radical) + [CH2]OC1Cc2nc(C)nnc2C1NC | 87.4 |
| C-O | CC[O] + CNC1[CH]Cc2nc(C)nnc21 | 86.4 |
| C-N | CCOC1Cc2nc(C)nnc2C1[NH] + [CH3] (methyl radical) | 82.7 |
| C-H | CCOC1Cc2nc(C)nnc2[C]1NC + [H] (hydrogen atom) | 74.9 |
| C-N | CCOC1[CH]c2nnc(C)nc2C1 + C[NH] | 73.3 |

CCOC1Cc2nonc2C1C(C)=O

| bond | radicals formed | enthalpy of homolysis (kcal/mol) |
| --- | --- | --- |
| C-H | [CH2]COC1Cc2nonc2C1C(C)=O + [H] (hydrogen atom) | 102.9 |
| C-H | [CH2]C(=O)C1c2nonc2CC1OCC + [H] (hydrogen atom) | 96.5 |
| C-H | C[CH]OC1Cc2nonc2C1C(C)=O + [H] (hydrogen atom) | 94.7 |
| C-H | CCO[C]1Cc2nonc2C1C(C)=O + [H] (hydrogen atom) | 94.1 |
| C-H | CCOC1[CH]c2nonc2C1C(C)=O + [H] (hydrogen atom) | 90.9 |
| C-C | CCOC1Cc2nonc2C1[C]=O + [CH3] (methyl radical) | 87.7 |
| C-C | [CH3] (methyl radical) + [CH2]OC1Cc2nonc2C1C(C)=O | 87.4 |
| C-O | [CH2]C (ethyl radical) + CC(=O)C1c2nonc2CC1[O] | 86.6 |
| C-O | CC[O] + CC(=O)C1[CH]Cc2nonc21 | 86.0 |
| C-H | CCOC1Cc2nonc2[C]1C(C)=O + [H] (hydrogen atom) | 85.3 |
| C-C | CCOC1[CH]c2nonc2C1 + C[C]=O (acetyl radical) | 73.9 |

CCOC1NC(CCCl)CCC1C(C)(C)C

| bond | radicals formed | enthalpy of homolysis (kcal/mol) |
| --- | --- | --- |
| C-H | [CH2]COC1NC(CCCl)CCC1C(C)(C)C + [H] (hydrogen atom) | 102.5 |
| C-H | [CH2]C(C)(C)C1CCC(CCCl)NC1OCC + [H] (hydrogen atom) | 102.3 |
| C-H | CCOC1NC(CCCl)[CH]CC1C(C)(C)C + [H] (hydrogen atom) | 100.3 |
| C-H | CCOC1NC(CCCl)C[CH]C1C(C)(C)C + [H] (hydrogen atom) | 99.2 |
| C-H | CCOC1NC([CH]CCl)CCC1C(C)(C)C + [H] (hydrogen atom) | 98.1 |
| C-H | CCOC1NC(CCCl)CC[C]1C(C)(C)C + [H] (hydrogen atom) | 97.8 |
| C-H | CCO[C]1NC(CCCl)CCC1C(C)(C)C + [H] (hydrogen atom) | 96.7 |
| C-H | CCOC1NC(C[CH]Cl)CCC1C(C)(C)C + [H] (hydrogen atom) | 96.5 |
| N-H | CCOC1[N]C(CCCl)CCC1C(C)(C)C + [H] (hydrogen atom) | 96.1 |
| C-H | C[CH]OC1NC(CCCl)CCC1C(C)(C)C + [H] (hydrogen atom) | 95.0 |
| C-H | CCOC1N[C](CCCl)CCC1C(C)(C)C + [H] (hydrogen atom) | 92.7 |
| C-C | [CH2]C1CCC(C(C)(C)C)C(OCC)N1 + [CH2]Cl | 89.5 |
| C-C | CCOC1N[CH]CCC1C(C)(C)C + [CH2]CCl | 87.9 |
| C-C | [CH3] (methyl radical) + [CH2]OC1NC(CCCl)CCC1C(C)(C)C | 87.4 |
| C-O | [CH2]C (ethyl radical) + CC(C)(C)C1CCC(CCCl)NC1[O] | 86.3 |
| C-C | CCOC1NC(CCCl)CCC1[C](C)C + [CH3] (methyl radical) | 85.9 |
| C-C | CCOC1[CH]CCC(CCCl)N1 + C[C](C)C (tert-butyl radical) | 85.4 |
| C-O | CC[O] + CC(C)(C)C1[CH]NC(CCCl)CC1 | 85.0 |
| C-Cl | [CH2]CC1CCC(C(C)(C)C)C(OCC)N1 + [Cl] (chlorine atom) | 84.7 |

CCOC1NC(OC)C1(N)S

| bond | radicals formed | enthalpy of homolysis (kcal/mol) |
| --- | --- | --- |
| C-H | [CH2]COC1NC(OC)C1(N)S + [H] (hydrogen atom) | 103.1 |
| N-H | CCOC1[N]C(OC)C1(N)S + [H] (hydrogen atom) | 101.4 |
| N-H | CCOC1NC(OC)C1([NH])S + [H] (hydrogen atom) | 101.1 |
| C-H | [CH2]OC1NC(OCC)C1(N)S + [H] (hydrogen atom) | 98.3 |
| C-H | C[CH]OC1NC(OC)C1(N)S + [H] (hydrogen atom) | 96.3 |
| C-H | CCOC1N[C](OC)C1(N)S + [H] (hydrogen atom) | 94.6 |
| C-H | CCO[C]1NC(OC)C1(N)S + [H] (hydrogen atom) | 94.1 |
| C-C | [CH3] (methyl radical) + [CH2]OC1NC(OC)C1(N)S | 88.4 |
| C-O | CC[O] + COC1N[CH]C1(N)S | 87.8 |
| S-H | CCOC1NC(OC)C1(N)[S] + [H] (hydrogen atom) | 87.6 |
| C-N | CCOC1NC(OC)[C]1S + [NH2] (amino radical) | 87.2 |
| C-O | CCOC1N[CH]C1(N)S + C[O] (methoxy radical) | 87.1 |
| C-S | CCOC1NC(OC)[C]1N + [SH] (sulfanyl radical) | 73.6 |

CCOC1NCC([Si](C)(C)C)C1OC(F)(F)F

| bond | radicals formed | enthalpy of homolysis (kcal/mol) |
| --- | --- | --- |
| C-F | CCOC1NCC([Si](C)(C)C)C1O[C](F)F + [F] (fluorine atom) | 129.9 |
| C-O | CCOC1NCC([Si](C)(C)C)C1[O] + F[C](F)F | 103.6 |
| C-H | [CH2]COC1NCC([Si](C)(C)C)C1OC(F)(F)F + [H] (hydrogen atom) | 102.5 |
| C-H | [CH2][Si](C)(C)C1CNC(OCC)C1OC(F)(F)F + [H] (hydrogen atom) | 101.3 |
| C-H | CCOC1NCC([Si](C)(C)C)[C]1OC(F)(F)F + [H] (hydrogen atom) | 99.9 |
| C-O | CCOC1[CH]C([Si](C)(C)C)CN1 + [O]C(F)(F)F | 98.3 |
| N-H | CCOC1[N]CC([Si](C)(C)C)C1OC(F)(F)F + [H] (hydrogen atom) | 97.5 |
| C-H | C[CH]OC1NCC([Si](C)(C)C)C1OC(F)(F)F + [H] (hydrogen atom) | 96.6 |
| C-H | CCOC1NC[C]([Si](C)(C)C)C1OC(F)(F)F + [H] (hydrogen atom) | 94.6 |
| C-H | CCO[C]1NCC([Si](C)(C)C)C1OC(F)(F)F + [H] (hydrogen atom) | 94.1 |
| C-Si | CCOC1NCC([Si](C)C)C1OC(F)(F)F + [CH3] (methyl radical) | 93.6 |
| C-H | CCOC1N[CH]C([Si](C)(C)C)C1OC(F)(F)F + [H] (hydrogen atom) | 92.2 |
| C-Si | CCOC1NC[CH]C1OC(F)(F)F + C[Si](C)C | 91.7 |
| C-O | [CH2]C (ethyl radical) + C[Si](C)(C)C1CNC([O])C1OC(F)(F)F | 88.0 |
| C-C | [CH3] (methyl radical) + [CH2]OC1NCC([Si](C)(C)C)C1OC(F)(F)F | 88.0 |
| C-O | CC[O] + C[Si](C)(C)C1CN[CH]C1OC(F)(F)F | 81.8 |